# Bonds broken and formed, computed (isolated molecules, 298.15 K, bond dissociation enthalpies in kcal/mol, machine-learned potential, ±0.6 kcal/mol)

CSC1CCN(C(N)=O)CC1 + hydrogen chloride (Cl) -> NC(=O)Cl + CSC1CCNCC1: ΔH 12.9 kcal/mol
  broken: C-N in CSC1CCN(C(N)=O)CC1 89.3, Cl-H in hydrogen chloride (Cl) 103.0
  formed: C-Cl in NC(=O)Cl 84.4, N-H in CSC1CCNCC1 95.0

CSC1CCN(Cc2ccccc2)CC1 + ammonia (N) -> CSC1CCN(CN)CC1 + benzene (c1ccccc1): ΔH 10.0 kcal/mol
  broken: C-C in CSC1CCN(Cc2ccccc2)CC1 95.5, N-H in ammonia (N) 107.2
  formed: C-N in CSC1CCN(CN)CC1 80.1, C-H in benzene (c1ccccc1) 112.6